Calculated vibrations (gas phase, harmonic):

**CCO[C@H]1CCC[C@@H](NC(C)=O)C[C@H]1OCC, C13H25NO3**

Frequencies (harmonic, cm-1): 27, 43, 52, 55, 61, 65, 77, 88, 111, 118, 164, 208, 218, 244, 249, 266, 276, 284, 298, 325, 348, 389, 431, 440, 451, 477, 520, 554, 590, 637, 656, 700, 800, 817, 824, 841, 868, 886, 898, 934, 942, 973, 980, 1009, 1016, 1055, 1059, 1068, 1074, 1094, 1107, 1126, 1137, 1155, 1159, 1171, 1182, 1186, 1192, 1219, 1228, 1252, 1277, 1294, 1308, 1309, 1315, 1340, 1358, 1371, 1379, 1384, 1387, 1397, 1402, 1407, 1410, 1413, 1423, 1445, 1449, 1479, 1479, 1491, 1492, 1493, 1495, 1503, 1505, 1507, 1509, 1535, 1536, 1543, 1740, 2979, 2988, 3001, 3008, 3021, 3030, 3032, 3038, 3041, 3046, 3049, 3055, 3063, 3066, 3080, 3088, 3095, 3096, 3125, 3130, 3131, 3134, 3136, 3151, 3650
Zero-point energy: 10.246 eV
Entropy at 298.15 K (vibrations below 60 cm^-1 counted as 60): 607.9 J/(mol K)
Rotational constants (GHz): 0.557, 0.266, 0.229

**N#CCc1ccc([N+](=O)[O-])s1, C6H4N2O2S**

Frequencies (harmonic, cm-1): 32, 81, 103, 118, 177, 257, 297, 346, 353, 465, 480, 496, 561, 637, 745, 765, 775, 828, 834, 919, 944, 959, 1048, 1138, 1153, 1244, 1258, 1343, 1388, 1392, 1474, 1499, 1579, 1598, 2306, 3058, 3098, 3223, 3251
Zero-point energy: 2.617 eV
Entropy at 298.15 K (vibrations below 60 cm^-1 counted as 60): 415.5 J/(mol K)
Rotational constants (GHz): 3.194, 0.505, 0.437

**Nc1ccc(CC(O)(O)[SiH3])cc1, C8H13NO2Si**

Frequencies (harmonic, cm-1): 44, 61, 70, 149, 154, 181, 219, 269, 280, 326, 346, 375, 383, 410, 419, 431, 493, 517, 558, 628, 641, 645, 652, 716, 749, 803, 833, 844, 861, 903, 923, 954, 956, 961, 976, 986, 1035, 1045, 1094, 1101, 1145, 1201, 1232, 1240, 1304, 1313, 1330, 1352, 1360, 1401, 1472, 1478, 1558, 1632, 1657, 1675, 2252, 2261, 2264, 3049, 3103, 3166, 3172, 3182, 3199, 3567, 3670, 3718, 3817
Zero-point energy: 5.378 eV
Entropy at 298.15 K (vibrations below 60 cm^-1 counted as 60): 468.1 J/(mol K)
Rotational constants (GHz): 2.361, 0.380, 0.361

**N#C[C@@H]1CCC[C@@H]2CCN[C@@H]21, C9H14N2**

Frequencies (harmonic, cm-1): 83, 107, 126, 173, 204, 298, 318, 341, 397, 434, 499, 540, 597, 658, 697, 782, 810, 853, 874, 894, 918, 923, 942, 989, 1012, 1047, 1064, 1071, 1077, 1112, 1134, 1166, 1188, 1214, 1235, 1249, 1272, 1293, 1310, 1329, 1332, 1340, 1354, 1369, 1387, 1397, 1410, 1412, 1452, 1486, 1494, 1500, 1503, 1540, 2287, 2956, 3018, 3034, 3035, 3038, 3050, 3058, 3061, 3069, 3082, 3087, 3110, 3110, 3564
Zero-point energy: 6.061 eV
Entropy at 298.15 K (vibrations below 60 cm^-1 counted as 60): 401.9 J/(mol K)
Rotational constants (GHz): 1.671, 1.027, 0.730